**Computed isomers (gas phase, 298.15 K, ±1.4 kJ/mol)**

C15H23NO5

isomer: enthalpy above the lowest of these (kJ/mol)
O=C(O[C@H]1CC[C@H]2OCCC[C@@H]21)[C@@H]1N[C@@H]2OCCC[C@@H]2O1: 0
O=C(O[C@H]1CC[C@H]2OCCC[C@H]21)[C@H]1N[C@H]2OCCC[C@H]2O1: 12
O=C(O[C@H]1CC[C@H]2OCCC[C@@H]21)[C@@H]1N[C@H]2OCCC[C@@H]2O1: 27
O=C(O[C@H]1CC[C@H]2OCCC[C@H]21)[C@H]1N[C@H]2OCCC[C@@H]2O1: 30

C3H11O3PSi

COP(=O)(C[SiH3])OC: 0
CO[P@](C)(=O)OC[SiH3]: 15
COP(OC)OC[SiH3]: 169